Geometry (computed, isolated molecules, Å, at the energy minimum)

C#Cc1cc(F)cc2c1[C@H](OC)C[C@@H](C)CC2, C15H17FO

Rotational constants (GHz): 0.623, 0.378, 0.293

34
C#Cc1cc(F)cc2c1[C@H](OC)C[C@@H](C)CC2 C15H17FO
H 0.004 -2.193 -0.677
C 0.397 0.171 0.854
H -1.089 -1.458 2.287
C -1.107 0.869 -1.086
H -2.568 -0.475 2.293
H -0.416 1.711 -1.186
H -0.409 1.338 -3.710
H 2.492 1.376 3.279
C 0.872 -1.582 -0.930
C 0.847 0.933 1.945
F 4.226 -0.283 2.302
H 0.642 -1.404 -3.051
C 2.564 -0.895 0.762
H -1.291 3.402 3.689
C -2.019 -1.250 1.751
C 0.549 -0.754 -2.177
C -0.005 1.884 2.599
H 3.255 -1.599 0.321
H -2.115 1.266 -1.225
H -1.500 1.092 0.991
H -2.118 0.919 -3.599
C -0.849 -0.146 -2.197
C 2.976 -0.127 1.837
H -2.618 -2.155 1.707
H -1.565 -0.962 -2.067
H 1.297 0.037 -2.296
C -1.020 0.351 0.346
H -0.983 -0.197 -4.362
C -1.108 0.515 -3.546
H 1.695 -2.261 -1.155
C 2.148 0.789 2.442
O -1.771 -0.853 0.418
C -0.687 2.692 3.182
C 1.273 -0.752 0.260

C#Cc1cc(F)cc2cccnc12, C11H6FN

Rotational constants (GHz): 1.054, 0.827, 0.463

19
C#Cc1cc(F)cc2cccnc12 C11H6FN
H 4.798 -0.674 0.180
N 0.912 1.379 -0.547
C -1.704 -1.069 0.440
H -2.777 -1.173 0.503
C -1.891 1.238 -0.438
C 0.153 2.384 -0.916
H 1.110 -2.851 1.068
C 2.533 -0.756 0.243
H 0.670 3.270 -1.264
C -1.115 0.129 -0.030
C 3.738 -0.721 0.213
C -1.259 2.366 -0.882
F -1.415 -3.237 1.263
H -2.970 1.177 -0.394
C 0.514 -2.007 0.755
C 1.110 -0.850 0.301
C -0.884 -2.091 0.814
C 0.294 0.252 -0.105
H -1.815 3.234 -1.202